**Conformers, computed (isolated molecules, atoms numbered as in the SMILES, hydrogens last, ±0.004 eV)**

**O=C(O[C@@H]1C[C@H]2CNCCC[C@@H]2CN1)[C@@]12CCCC[C@H]1NCNC2**

| conformer | shape | ΔE (eV) |
| --- | --- | --- |
| 1 | O1-C2-O3-C4 4°; C2-O3-C4-C5 -82°; O1-C2-C15-C16 111°; O3 on C4 axial; C7 on C6 equatorial; C11 on C12 equatorial; C2 on C15 axial; C24 on C15 equatorial; N21 on C20 equatorial; C2 on C15 axial; C16 on C15 equatorial; C19 on C20 equatorial | 0.000 |
| 2 | O1-C2-O3-C4 2°; C2-O3-C4-C5 -86°; O1-C2-C15-C16 63°; O3 on C4 axial; C7 on C6 equatorial; C11 on C12 equatorial; C2 on C15 axial; C24 on C15 equatorial; N21 on C20 equatorial; C2 on C15 axial; C16 on C15 equatorial; C19 on C20 equatorial | 0.112 |
| 3 | O1-C2-O3-C4 6°; C2-O3-C4-C5 -151°; O1-C2-C15-C16 -70° | 0.294 |
| 4 | O1-C2-O3-C4 6°; C2-O3-C4-C5 -144°; O1-C2-C15-C16 -65°; O3 on C4 axial; C7 on C6 equatorial; C11 on C12 equatorial; C2 on C15 axial; C24 on C15 equatorial; N21 on C20 equatorial; C2 on C15 axial; C16 on C15 equatorial; C19 on C20 equatorial | 0.299 |

**O=C(O[C@@H]1C[C@H]2CNCCC[C@H]2CN1)[C@@]12CCCC[C@H]1NCNC2**

| conformer | shape | ΔE (eV) |
| --- | --- | --- |
| 1 | O1-C2-O3-C4 8°; C2-O3-C4-C5 -163°; O1-C2-C15-C16 -138°; hydrogen bond N21-H···O1 2.25 Å | 0.000 |
| 2 | O1-C2-O3-C4 0°; C2-O3-C4-C5 -164°; O1-C2-C15-C16 118°; O3 on C4 equatorial; C7 on C6 axial; C11 on C12 equatorial; C2 on C15 axial; C24 on C15 equatorial; N21 on C20 equatorial; C2 on C15 axial; C16 on C15 equatorial; C19 on C20 equatorial; hydrogen bond N23-H···O1 2.26 Å | 0.089 |
| 3 | O1-C2-O3-C4 -3°; C2-O3-C4-C5 -80°; O1-C2-C15-C16 -63°; O3 on C4 equatorial; C7 on C6 axial; C11 on C12 equatorial; C2 on C15 axial; C24 on C15 equatorial; N21 on C20 equatorial; C2 on C15 axial; C16 on C15 equatorial; C19 on C20 equatorial | 0.136 |
| 4 | O1-C2-O3-C4 -2°; C2-O3-C4-C5 -168°; O1-C2-C15-C16 18°; O3 on C4 equatorial; C7 on C6 axial; C11 on C12 equatorial; C2 on C15 axial; C24 on C15 equatorial; N21 on C20 equatorial; C2 on C15 axial; C16 on C15 equatorial; C19 on C20 equatorial | 0.156 |
| 5 | O1-C2-O3-C4 -1°; C2-O3-C4-C5 -170°; O1-C2-C15-C16 -121° | 0.236 |

**CS[C@@H]1N[C@H]1C(C)C**

| conformer | shape | ΔE (eV) |
| --- | --- | --- |
| 1 | C1-S2-C3-N4 -80°; N4-C5-C6-C7 -81° | 0.000 |
| 2 | C1-S2-C3-N4 -79°; N4-C5-C6-C7 165° | 0.039 |
| 3 | C1-S2-C3-N4 -80°; N4-C5-C6-C7 47° | 0.039 |
| 4 | C1-S2-C3-N4 145°; N4-C5-C6-C7 -78° | 0.057 |
| 5 | C1-S2-C3-N4 -70°; N4-C5-C6-C7 -76° | 0.077 |

**C/C(=C/OCOB(O)n1nnc(C(F)F)n1)S(N)(=O)=O**

| conformer | shape | ΔE (eV) |
| --- | --- | --- |
| 1 | C2-C3-O4-C5 -126°; C3-O4-C5-O6 71°; O4-C5-O6-B7 68°; C5-O6-B7-O8 9°; O6-B7-O8-H27 180° | 0.000 |
| 2 | C2-C3-O4-C5 -126°; C3-O4-C5-O6 71°; O4-C5-O6-B7 69°; C5-O6-B7-O8 9°; O6-B7-O8-H27 180° | 0.004 |
| 3 | C2-C3-O4-C5 161°; C3-O4-C5-O6 -63°; O4-C5-O6-B7 -56°; C5-O6-B7-O8 20°; O6-B7-O8-H27 17°; hydrogen bond O8-H···O19 1.83 Å | 0.159 |
| 4 | C2-C3-O4-C5 -142°; C3-O4-C5-O6 66°; O4-C5-O6-B7 77°; C5-O6-B7-O8 14°; O6-B7-O8-H27 176° | 0.161 |
| 5 | C2-C3-O4-C5 153°; C3-O4-C5-O6 -71°; O4-C5-O6-B7 88°; C5-O6-B7-O8 52°; O6-B7-O8-H27 9° | 0.632 |

**C/C(=C\OCOB(O)n1nnc(C(F)F)n1)S(N)(=O)=O**

| conformer | shape | ΔE (eV) |
| --- | --- | --- |
| 1 | C2-C3-O4-C5 165°; C3-O4-C5-O6 -78°; O4-C5-O6-B7 101°; C5-O6-B7-O8 2°; O6-B7-O8-H27 -179° | 0.000 |
| 2 | C2-C3-O4-C5 -137°; C3-O4-C5-O6 58°; O4-C5-O6-B7 66°; C5-O6-B7-O8 38°; O6-B7-O8-H27 -179° | 0.042 |
| 3 | C2-C3-O4-C5 -141°; C3-O4-C5-O6 58°; O4-C5-O6-B7 70°; C5-O6-B7-O8 39°; O6-B7-O8-H27 -179° | 0.043 |
| 4 | C2-C3-O4-C5 146°; C3-O4-C5-O6 -48°; O4-C5-O6-B7 -61°; C5-O6-B7-O8 -39°; O6-B7-O8-H27 178° | 0.083 |
| 5 | C2-C3-O4-C5 179°; C3-O4-C5-O6 -71°; O4-C5-O6-B7 -55°; C5-O6-B7-O8 10°; O6-B7-O8-H27 10° | 0.246 |

**C#CCC(=S)OCCC=C**

| conformer | shape | ΔE (eV) |
| --- | --- | --- |
| 1 | C2-C3-C4-S5 125°; C3-C4-O6-C7 178°; C4-O6-C7-C8 -175°; O6-C7-C8-C9 62°; C7-C8-C9-C10 120° | 0.000 |
| 2 | C2-C3-C4-S5 119°; C3-C4-O6-C7 179°; C4-O6-C7-C8 179°; O6-C7-C8-C9 -66°; C7-C8-C9-C10 121° | 0.013 |
| 3 | C2-C3-C4-S5 -119°; C3-C4-O6-C7 -178°; C4-O6-C7-C8 179°; O6-C7-C8-C9 177°; C7-C8-C9-C10 118° | 0.015 |
| 4 | C2-C3-C4-S5 115°; C3-C4-O6-C7 178°; C4-O6-C7-C8 179°; O6-C7-C8-C9 175°; C7-C8-C9-C10 114° | 0.015 |
| 5 | C2-C3-C4-S5 -116°; C3-C4-O6-C7 -178°; C4-O6-C7-C8 177°; O6-C7-C8-C9 -64°; C7-C8-C9-C10 122° | 0.021 |